Enthalpies of isomers, computed (isolated molecules, 298.15 K)

**C8H16O2S (±2 kJ/mol)**

| isomer | relative enthalpy (kJ/mol) |
| --- | --- |
| C[C@H](CC1CC1)CS(C)(=O)=O | 28.4 |
| C[S@](=O)/C=C(\O)CC(C)(C)C | 0.0 |

**C9H9NO2 (±0.9 kJ/mol)**

| isomer | relative enthalpy (kJ/mol) |
| --- | --- |
| CC#C/C=C/C=C\C=C/[N+](=O)[O-] | 17.5 |
| CC#C/C=C/C=C/C=C\[N+](=O)[O-] | 8.5 |
| CC#C/C=C/C=C\C=C\[N+](=O)[O-] | 6.5 |
| CC#C/C=C/C=C/C=C/[N+](=O)[O-] | 0.0 |

**C8H10F2O (±0.9 kJ/mol)**

| isomer | relative enthalpy (kJ/mol) |
| --- | --- |
| OC/C=C/C=C\C=C/C(F)F | 13.0 |
| OC/C=C/C=C/C=C\C(F)F | 5.5 |
| OC/C=C/C=C\C=C\C(F)F | 4.0 |
| OC/C=C/C=C/C=C/C(F)F | 0.0 |

**C5H11NO2Si (±0.8 kJ/mol)**

| isomer | relative enthalpy (kJ/mol) |
| --- | --- |
| NCC(=O)/C=C\[C@H](O)[SiH3] | 1.4 |
| NCC(=O)/C=C/[C@H](O)[SiH3] | 0.0 |